Calculated enthalpies of homolysis (isolated molecules, 298.15 K, from a machine-learned potential, ±0.018 eV)

Sc1nc[nH]n1:

| bond | radicals formed | enthalpy of homolysis (eV) |
| --- | --- | --- |
| C-S | sulfanyl radical, [SH] + [c]1nc[nH]n1 | 4.063 |
| S-H | [S]c1nc[nH]n1 + hydrogen atom, [H] | 3.658 |
| C-H | Sc1n[c][nH]n1 + hydrogen atom, [H] | 5.144 |
| N-H | SC1=N[N]C=N1 + hydrogen atom, [H] | 4.283 |

Sc1ncc2ccccc2n1:

| bond | radicals formed | enthalpy of homolysis (eV) |
| --- | --- | --- |
| C-S | sulfanyl radical, [SH] + [c]1ncc2ccccc2n1 | 3.789 |
| S-H | [S]c1ncc2ccccc2n1 + hydrogen atom, [H] | 3.882 |
| C-H | Sc1n[c]c2ccccc2n1 + hydrogen atom, [H] | 4.584 |
| C-H | Sc1ncc2[c]cccc2n1 + hydrogen atom, [H] | 4.910 |
| C-H | Sc1ncc2c[c]ccc2n1 + hydrogen atom, [H] | 4.919 |
| C-H | Sc1ncc2cc[c]cc2n1 + hydrogen atom, [H] | 4.886 |
| C-H | Sc1ncc2ccc[c]c2n1 + hydrogen atom, [H] | 4.999 |

Sc1nn[nH]n1:

| bond | radicals formed | enthalpy of homolysis (eV) |
| --- | --- | --- |
| C-S | sulfanyl radical, [SH] + [c]1nn[nH]n1 | 4.158 |
| S-H | [S]c1nn[nH]n1 + hydrogen atom, [H] | 3.695 |
| N-H | SC1=N[N]N=N1 + hydrogen atom, [H] | 4.423 |

Sc1nnc[nH]1:

| bond | radicals formed | enthalpy of homolysis (eV) |
| --- | --- | --- |
| C-S | sulfanyl radical, [SH] + [c]1nnc[nH]1 | 4.040 |
| S-H | [S]c1nnc[nH]1 + hydrogen atom, [H] | 3.450 |
| C-H | Sc1nn[c][nH]1 + hydrogen atom, [H] | 5.143 |
| N-H | SC1=NN=C[N]1 + hydrogen atom, [H] | 4.019 |

Sc1nnsn1:

| bond | radicals formed | enthalpy of homolysis (eV) |
| --- | --- | --- |
| C-S | sulfanyl radical, [SH] + [c]1nnsn1 | 4.004 |
| S-H | [S]c1nnsn1 + hydrogen atom, [H] | 3.785 |

c1[nH]cc2c1CCN2:

| bond | radicals formed | enthalpy of homolysis (eV) |
| --- | --- | --- |
| C-H | [c]1[nH]cc2c1CCN2 + hydrogen atom, [H] | 5.161 |
| N-H | C1=C2CCNC2=C[N]1 + hydrogen atom, [H] | 3.700 |
| C-H | [c]1[nH]cc2c1NCC2 + hydrogen atom, [H] | 4.969 |
| C-H | [CH]1CNc2c[nH]cc21 + hydrogen atom, [H] | 3.767 |
| C-H | [CH]1Cc2c[nH]cc2N1 + hydrogen atom, [H] | 3.943 |
| N-H | c1[nH]cc2c1CC[N]2 + hydrogen atom, [H] | 3.468 |